Car of single atoms of C, C26, calculated:

Start (Å):
C (-4.80, 0.05, 0.03); C (-3.43, -0.10, 0.08); C (-1.99, 0.00, 0.02); C (-0.59, 0.07, 0.01); C (0.72, -0.02, 0.02); C (2.37, 0.09, 0.00); C (3.67, -0.01, -0.11); C (4.73, 0.29, 0.06); C (4.79, 1.69, 0.02); C (3.60, 1.80, 0.02); C (2.25, 2.16, -0.03); C (1.74, 3.31, -0.03); C (0.49, 3.83, -0.00); C (-0.81, 3.83, -0.01); C (-2.10, 3.57, -0.05); C (-2.78, 2.35, 0.01); C (-3.90, 1.98, -0.02); C (-4.75, 1.44, -0.02); C (-1.51, -1.38, 0.04); C (-4.15, -1.37, 0.00); C (-3.57, -2.66, -0.02); C (-2.14, -2.52, -0.18); C (4.20, -1.40, 0.17); C (1.52, -1.47, -0.04); C (2.04, -2.62, -0.05); C (3.54, -2.54, 0.13)

Relaxed: C26
Energy released: 26.5 eV, ±2%

Relaxed positions (Å):
C (-3.90, 0.33, -0.12); C (-2.78, -0.59, -0.11); C (-1.75, -1.44, -0.09); C (-0.64, -2.36, -0.07); C (0.69, -2.33, -0.04); C (1.75, -1.37, -0.01); C (2.75, -0.48, 0.04); C (3.83, 0.48, 0.11); C (4.01, 1.79, 0.16); C (3.51, 2.96, 0.16); C (2.78, 4.03, 0.16); C (1.73, 4.75, 0.14); C (0.51, 5.14, 0.10); C (-0.77, 5.11, 0.05); C (-1.98, 4.68, -0.00); C (-3.00, 3.91, -0.05); C (-3.68, 2.82, -0.09); C (-4.13, 1.63, -0.11); C (-1.98, -2.86, -0.09); C (-4.13, -1.08, -0.12); C (-4.26, -2.43, -0.12); C (-3.27, -3.25, -0.11); C (4.12, -0.92, 0.10); C (2.04, -2.78, 0.01); C (3.35, -3.12, 0.07); C (4.30, -2.26, 0.11)


Heart of single atoms of O, O20:

Start (Å):
O (0.10, 1.20, -0.10); O (0.57, 2.42, 0.03); O (1.62, 2.91, -0.01); O (2.87, 3.05, -0.03); O (3.82, 2.17, 0.05); O (4.17, 1.00, 0.00); O (3.78, -0.14, -0.08); O (2.90, -1.20, -0.12); O (2.03, -2.13, 0.03); O (1.08, -2.76, -0.03); O (0.17, -3.84, 0.04); O (-1.18, -2.88, -0.08); O (-2.05, -2.15, 0.07); O (-2.90, -1.19, 0.03); O (-3.76, -0.21, -0.10); O (-4.17, 0.96, -0.08); O (-3.79, 2.22, -0.12); O (-2.84, 3.02, 0.01); O (-1.69, 3.09, 0.02); O (-0.61, 2.38, 0.00)

Relaxed: 4 O3 and 4 O2
Energy released: 60.5 eV, ±2%

Relaxed positions (Å):
O -0.12 0.29 0.06
O 0.32 1.66 0.15
O 2.74 3.29 0.05
O 3.86 3.87 -0.08
O 4.88 3.23 0.32
O 5.60 0.25 0.15
O 5.77 -0.88 -0.41
O 4.88 -1.77 -0.20
O 2.80 -4.01 0.09
O 1.53 -3.95 0.07
O 0.91 -5.05 -0.02
O -1.41 -2.90 -0.09
O -2.08 -1.90 -0.11
O -3.94 0.63 -0.18
O -4.79 -0.23 -0.28
O -6.37 2.60 0.28
O -6.60 3.21 -0.73
O -3.70 4.64 0.19
O -3.06 3.62 0.23
O -1.09 1.35 0.06


Snake of single atoms of Cl and Na, Na8Cl4:

Start (Å):
Na 0.03 0.09 -0.04
Na 1.39 2.23 0.03
Na 3.49 3.59 0.04
Na 5.59 1.89 0.07
Na 7.01 -0.34 0.05
Cl 8.51 -2.63 0.04
Na 10.77 -3.56 -0.04
Cl 12.62 -1.46 -0.04
Cl 13.92 0.74 0.01
Cl 15.59 2.88 0.05
Na 17.85 3.34 -0.07
Na 19.54 1.15 0.03

Relaxed: Na8Cl4
Energy released: 11.6 eV, ±2%

Relaxed positions (Å):
Na 4.52 1.98 -0.14
Na 6.39 4.71 -0.32
Na 8.07 7.83 -0.51
Na 7.95 1.31 -0.02
Na 10.52 -3.20 0.26
Cl 11.59 -5.53 0.40
Na 13.71 -4.24 0.36
Cl 12.93 -1.82 0.21
Cl 9.07 -1.06 0.09
Cl 10.31 2.59 -0.03
Na 9.92 5.13 -0.23
Na 11.35 0.22 0.06

Heated to 2200 K, 1.5 ps at each temperature: Na6Cl4 and Na2


Snake of single atoms of H, Na and O, Na2H6O4:

Start (Å):
O 0.04 -0.05 -0.06
H 0.88 1.35 0.01
H 2.26 2.19 0.06
O 3.51 1.23 -0.07
Na 4.44 -0.38 0.08
H 5.48 -1.64 -0.05
Na 6.78 -2.22 -0.02
H 7.95 -0.99 0.00
H 8.83 0.46 0.06
O 9.89 1.72 0.05
O 11.41 2.09 -0.03
H 12.35 0.81 -0.03

Relaxed: Na2H4O4 and H2
Energy released: 1562 kJ/mol, ±2%

Relaxed positions (Å):
O 1.49 1.39 0.70
H 2.09 2.22 0.41
H 3.16 3.87 -0.13
O 3.24 2.92 -0.02
Na 3.76 0.89 0.07
H 5.28 -0.53 -0.04
Na 7.11 -1.09 -0.05
H 8.47 1.11 -0.02
H 9.07 0.66 -0.01
O 9.07 -2.49 -0.12
O 10.20 -1.84 -0.38
H 10.88 -2.54 -0.39

Heated to 2200 K, 1.5 ps at each temperature: Na2H2O2, 2 H2 (hydrogen) and O2


Table of single atoms of Cl, Na and O, Na7Cl7O8:

Start (Å):
O (-4.59, -2.93, 0.08); Na (-2.38, -3.07, -0.01); Cl (-0.22, -2.95, 0.10); O (1.96, -3.08, 0.04); Na (4.15, -3.04, -0.06); Cl (4.56, -1.34, -0.02); O (4.55, 0.90, -0.05); Na (4.65, 2.91, 0.07); Cl (2.41, 3.01, 0.06); O (0.22, 2.89, 0.04); Na (-2.00, 3.08, -0.05); Cl (-4.14, 3.03, -0.01); O (-4.50, 1.33, -0.08); Na (-4.53, -0.86, -0.07); Cl (-4.60, -3.06, -2.29); O (-4.64, -3.07, -4.57); Na (-4.55, 3.01, -2.16); Cl (-4.45, 3.08, -4.62); O (4.50, -3.16, -2.22); Na (4.58, -3.08, -4.50); Cl (4.56, 2.95, -2.21); O (4.52, 3.00, -4.57)

Relaxed: Na7Cl7O8
Energy released: 533 kcal/mol, ±2%

Relaxed positions (Å):
O (-2.77, -1.38, 0.91); Na (-0.64, -1.19, 0.48); Cl (2.26, -1.41, 1.42); O (1.46, -1.86, -0.00); Na (3.33, -2.73, -0.95); Cl (4.85, 0.24, -1.57); O (3.54, -0.60, -2.24); Na (1.85, 0.20, -0.98); Cl (-0.24, 1.71, 0.67); O (-0.33, 0.76, -0.74); Na (-1.73, 2.16, -1.79); Cl (-4.29, 3.17, -0.07); O (-3.98, 1.91, -1.17); Na (-4.29, 0.24, 0.28); Cl (-3.92, -2.41, 1.24); O (-5.26, -1.70, 0.92); Na (-4.55, 3.20, -2.92); Cl (-2.30, 3.45, -3.93); O (4.73, -3.68, -2.35); Na (5.05, -1.86, -3.45); Cl (3.58, 0.40, -4.68); O (3.72, 0.90, -6.17)


Tree of single atoms of C, C12:

Start (Å):
C (-0.11, -0.10, -0.01); C (-0.07, 1.48, 0.01); C (0.08, 3.05, 0.06); C (0.07, 4.65, 0.00); C (0.07, 6.00, 0.06); C (-0.02, 7.48, 0.05); C (-3.19, 3.28, 0.07); C (-1.64, 2.76, 0.08); C (1.60, 2.73, -0.04); C (3.26, 3.36, 0.09); C (-2.15, 5.98, 0.00); C (2.15, 6.00, 0.09)

Relaxed: C12
Energy released: 24.9 eV, ±2%